Vibrations (computed, gas phase, harmonic)

**Nc1ccc([C@@H](C=O)/C=C\O)cc1, C10H11NO2**

Frequencies (harmonic, cm-1): 41, 70, 72, 142, 166, 192, 216, 240, 281, 346, 388, 394, 417, 432, 515, 535, 582, 619, 642, 650, 690, 740, 744, 828, 831, 842, 887, 951, 959, 967, 973, 1032, 1044, 1071, 1096, 1131, 1146, 1201, 1218, 1248, 1268, 1301, 1310, 1352, 1364, 1398, 1408, 1442, 1474, 1561, 1633, 1658, 1677, 1688, 1746, 2964, 3035, 3166, 3170, 3183, 3187, 3195, 3215, 3570, 3638, 3674
Zero-point energy: 121.3 kcal/mol
Entropy at 298.15 K (vibrations below 60 cm^-1 counted as 60): 455.2 J/(mol K)
Rotational constants (GHz): 2.191, 0.367, 0.358

**Nc1ccc([C@@H](C=O)/C=C/[SiH3])cc1, C10H13NOSi**

Frequencies (harmonic, cm-1): 34, 51, 60, 68, 104, 133, 155, 196, 213, 258, 288, 304, 354, 397, 416, 453, 524, 572, 601, 615, 633, 649, 720, 744, 750, 821, 832, 834, 841, 850, 941, 950, 955, 959, 975, 976, 1008, 1019, 1035, 1079, 1096, 1145, 1200, 1206, 1227, 1283, 1301, 1310, 1340, 1355, 1362, 1416, 1472, 1559, 1632, 1657, 1660, 1675, 1775, 2241, 2246, 2255, 2933, 2993, 3125, 3147, 3168, 3168, 3183, 3185, 3570, 3674
Zero-point energy: 127.1 kcal/mol
Entropy at 298.15 K (vibrations below 60 cm^-1 counted as 60): 497.3 J/(mol K)
Rotational constants (GHz): 0.945, 0.396, 0.321

**Nc1ccc(/C=C/[C@@H](C=O)CCl)cc1, C11H12ClNO**

Frequencies (harmonic, cm-1): 16, 34, 54, 68, 105, 117, 155, 187, 262, 278, 289, 296, 351, 386, 412, 436, 476, 524, 550, 597, 641, 652, 729, 794, 822, 827, 830, 854, 865, 880, 890, 952, 970, 988, 1024, 1032, 1076, 1090, 1146, 1149, 1183, 1200, 1242, 1256, 1287, 1314, 1322, 1329, 1348, 1360, 1376, 1414, 1472, 1491, 1559, 1627, 1656, 1673, 1698, 1770, 2940, 3038, 3102, 3135, 3146, 3165, 3169, 3172, 3185, 3193, 3575, 3679
Zero-point energy: 129.9 kcal/mol
Entropy at 298.15 K (vibrations below 60 cm^-1 counted as 60): 501.3 J/(mol K)
Rotational constants (GHz): 1.191, 0.231, 0.211

**Nc1ccc(/C=C\[C@@H](C=O)CCl)cc1, C11H12ClNO**

Frequencies (harmonic, cm-1): 30, 44, 57, 82, 101, 129, 145, 213, 254, 287, 290, 328, 349, 386, 417, 450, 501, 546, 604, 621, 644, 668, 727, 756, 770, 826, 835, 840, 851, 879, 892, 962, 989, 996, 1026, 1033, 1063, 1091, 1131, 1146, 1183, 1201, 1222, 1261, 1281, 1299, 1311, 1330, 1355, 1359, 1412, 1434, 1466, 1492, 1558, 1623, 1656, 1673, 1690, 1770, 2944, 3068, 3104, 3136, 3156, 3167, 3168, 3173, 3184, 3194, 3572, 3676
Zero-point energy: 130.2 kcal/mol
Entropy at 298.15 K (vibrations below 60 cm^-1 counted as 60): 495.5 J/(mol K)
Rotational constants (GHz): 0.974, 0.310, 0.274

**Nc1ccc(/C=C/[C@@H](C=O)c2cccs2)cc1, C14H13NOS**

Frequencies (harmonic, cm-1): 17, 27, 33, 51, 61, 89, 136, 170, 193, 225, 263, 290, 317, 356, 370, 412, 432, 448, 472, 518, 524, 589, 596, 618, 651, 663, 701, 711, 731, 768, 807, 823, 827, 842, 856, 868, 874, 917, 953, 971, 991, 997, 1029, 1034, 1062, 1089, 1098, 1121, 1147, 1195, 1200, 1221, 1237, 1262, 1299, 1308, 1317, 1333, 1359, 1369, 1397, 1410, 1471, 1475, 1559, 1573, 1627, 1656, 1673, 1695, 1777, 2930, 3051, 3136, 3160, 3168, 3172, 3185, 3192, 3209, 3225, 3255, 3569, 3673
Zero-point energy: 147.4 kcal/mol
Entropy at 298.15 K (vibrations below 60 cm^-1 counted as 60): 538.0 J/(mol K)
Rotational constants (GHz): 0.942, 0.176, 0.154

**Nc1ccc(/C=C/CC=O)cc1, C10H11NO**

Frequencies (harmonic, cm-1): 19, 41, 74, 83, 135, 195, 276, 291, 325, 360, 400, 418, 439, 495, 520, 574, 615, 652, 728, 785, 821, 827, 844, 859, 875, 952, 966, 970, 992, 1032, 1071, 1088, 1112, 1147, 1199, 1213, 1241, 1287, 1311, 1321, 1332, 1360, 1368, 1414, 1466, 1472, 1559, 1627, 1656, 1674, 1699, 1779, 2923, 3040, 3110, 3132, 3160, 3169, 3173, 3185, 3194, 3568, 3672
Zero-point energy: 117.6 kcal/mol
Entropy at 298.15 K (vibrations below 60 cm^-1 counted as 60): 449.2 J/(mol K)
Rotational constants (GHz): 3.479, 0.322, 0.303